Electron affinities of radicals (calculated, gas phase, 298.15 K, from a machine-learned potential, ±2 kJ/mol):

| radical | anion | electron affinity (kJ/mol) |
| --- | --- | --- |
| CC(=O)CO[CH]S(C)=O | CC(=O)CO[CH-]S(C)=O | 156 |
| CC(=O)[CH]OCS(C)=O | CC(=O)[CH-]OCS(C)=O | 191 |
| [CH2]S(=O)COCC(C)=O | [CH2-]S(=O)COCC(C)=O | 218 |
| [CH2]C(=O)COCS(C)=O | [CH2-]C(=O)COCS(C)=O | 241 |